Calculated bond dissociation enthalpies (isolated molecules, 298.15 K, some bonds left out, machine-learned potential, ±2 kJ/mol):

**O=[N+]([O-])c1ncon1**

bond: radicals formed; bond dissociation enthalpy (kJ/mol)
C-H: O=[N+]([O-])c1n[c]on1 + [H]; 505
C-N: O=[N+][O-] + [c]1ncon1; 278

**FC(F)(F)CCCCC1CC1**

C-F: [F] + F[C](F)CCCCC1CC1; 535
C-C: F[C](F)F + [CH2]CCCC1CC1; 427
C-C: [CH2]C(F)(F)F + [CH2]CCC1CC1; 390
C-C: [CH2]CC(F)(F)F + [CH2]CC1CC1; 377
C-C: [CH2]CCC(F)(F)F + [CH2]C1CC1; 363
C-C: [CH2]CCCC(F)(F)F + [CH]1CC1; 412
C-H: FC(F)(F)[CH]CCCC1CC1 + [H]; 427
C-H: FC(F)(F)C[CH]CCC1CC1 + [H]; 418
C-H: FC(F)(F)CC[CH]CC1CC1 + [H]; 415
C-H: FC(F)(F)CCC[CH]C1CC1 + [H]; 406
C-H: FC(F)(F)CCCC[C]1CC1 + [H]; 444
C-H: FC(F)(F)CCCCC1[CH]C1 + [H]; 456

**CC(=O)c1cc(CN)ccc1Cl**

C-C: [CH3] + NCc1ccc(Cl)c([C]=O)c1; 347
C-C: C[C]=O + NCc1c[c]c(Cl)cc1; 400
C-C: CC(=O)c1c[c]ccc1Cl + [CH2]N; 404
C-N: [CH2]c1ccc(Cl)c(C(C)=O)c1 + [NH2]; 308
C-Cl: CC(=O)c1[c]ccc(CN)c1 + [Cl]; 386
C-H: [CH2]C(=O)c1cc(CN)ccc1Cl + [H]; 398
C-H: CC(=O)c1[c]c(CN)ccc1Cl + [H]; 478
C-H: CC(=O)c1cc([CH]N)ccc1Cl + [H]; 335
N-H: CC(=O)c1cc(C[NH])ccc1Cl + [H]; 419
C-H: CC(=O)c1cc(CN)[c]cc1Cl + [H]; 474
C-H: CC(=O)c1cc(CN)c[c]c1Cl + [H]; 477

**CSC(=O)C(N)=O**

C-S: [CH3] + NC(=O)C(=O)[S]; 324
C-S: C[S] + NC(=O)[C]=O; 332
C-C: CS[C]=O + N[C]=O; 326
C-N: CSC(=O)[C]=O + [NH2]; 432
C-H: [CH2]SC(=O)C(N)=O + [H]; 399
N-H: CSC(=O)C([NH])=O + [H]; 490

**CSC1(O)SCSC1S(N)(=O)=O**

C-S: [CH3] + NS(=O)(=O)C1SCSC1(O)[S]; 313
C-S: C[S] + NS(=O)(=O)C1SCS[C]1O; 266
C-O: CS[C]1SCSC1S(N)(=O)=O + [OH]; 348
C-S: CSC1(O)[CH]SCS1 + N[S](=O)=O; 274
N-S: CSC1(O)SCSC1[S](=O)=O + [NH2]; 331
C-H: [CH2]SC1(O)SCSC1S(N)(=O)=O + [H]; 402
C-H: CSC1(O)S[CH]SC1S(N)(=O)=O + [H]; 375
C-H: CSC1(O)SCS[C]1S(N)(=O)=O + [H]; 372
N-H: CSC1(O)SCSC1S([NH])(=O)=O + [H]; 459

**CC(C)C=O**

C-C: [CH3] + C[CH]C=O; 331
C-C: C[CH]C + [CH]=O; 343
C-H: [CH2]C(C)C=O + [H]; 426
C-H: C[C](C)C=O + [H]; 359
C-H: CC(C)[C]=O + [H]; 373